# Computed bond dissociation enthalpies of COC(=O)C(CBr)=NO (isolated molecules, 298.15 K, ±0.5 kcal/mol)

| bond | radicals formed | bond dissociation enthalpy (kcal/mol) |
| --- | --- | --- |
| C-Br | [CH2]C(=NO)C(=O)OC + [Br] | 55.4 |
| N-O | COC(=O)C(=[N])CBr + [OH] | 63.7 |
| O-H | COC(=O)C(CBr)=N[O] + [H] | 82.4 |
| C-O | [CH3] + [O]C(=O)C(CBr)=NO | 89.1 |
| C-H | COC(=O)C([CH]Br)=NO + [H] | 90.5 |
| C-C | COC(=O)[C]=NO + [CH2]Br | 96.6 |
| C-C | CO[C]=O + ON=[C]CBr | 97.5 |
| C-H | [CH2]OC(=O)C(CBr)=NO + [H] | 99.6 |
| C-O | C[O] + O=[C]C(CBr)=NO | 100.2 |